## Reaction enthalpies from bond strengths, calculated (isolated molecules, 298.15 K, bond dissociation enthalpies in kJ/mol, machine-learned potential, ±3 kJ/mol)

CC(=O)OCC=Cc1cccc(C)c1 + C -> CC + CC(=O)OCC=Cc1ccccc1; broken C-C in CC(=O)OCC=Cc1cccc(C)c1 432, C-H in C 438; formed C-C in CC 377, C-H in CC(=O)OCC=Cc1ccccc1 471; ΔH 870 - 848 = 22 kJ/mol